Conformers, calculated (gas phase, atoms numbered as in the SMILES, hydrogens last, from a machine-learned potential, ±0.1 kcal/mol):

Nc1nnccc1/C=N/O

conformer  shape                                                                                     relative energy (kcal/mol)
1          H11-N1-C2-N3 172°; C6-C7-C8-N9 -179°; C8-N9-O10-H16 180°; hydrogen bond N1-H···N9 2.05 Å  0.00
2          H11-N1-C2-N3 -142°; C6-C7-C8-N9 23°; C8-N9-O10-H16 -179°                                  3.85

O[C@@H](Cc1ccc(F)cc1)C1CC1

conformer  shape                                                                       relative energy (kcal/mol)
1          H14-O1-C2-C3 -167°; O1-C2-C3-C4 -172°; C2-C3-C4-C5 79°; O1-C2-C11-C12 150°  0.00
2          H14-O1-C2-C3 -165°; O1-C2-C3-C4 71°; C2-C3-C4-C5 102°; O1-C2-C11-C12 153°   0.10
3          H14-O1-C2-C3 54°; O1-C2-C3-C4 -61°; C2-C3-C4-C5 95°; O1-C2-C11-C12 151°     0.22
4          H14-O1-C2-C3 -54°; O1-C2-C3-C4 60°; C2-C3-C4-C5 90°; O1-C2-C11-C12 38°      0.94
5          H14-O1-C2-C3 169°; O1-C2-C3-C4 -178°; C2-C3-C4-C5 76°; O1-C2-C11-C12 30°    1.34

CC(=O)OC(Cc1ccc(C)cc1)OC(C)=O

conformer  shape                                                                                          relative energy (kcal/mol)
1          C1-C2-O4-C5 180°; C2-O4-C5-C6 -162°; O4-C5-C6-C7 68°; C5-C6-C7-C8 82°; O4-C5-O14-C15 -153°     0.00
2          C1-C2-O4-C5 173°; C2-O4-C5-C6 89°; O4-C5-C6-C7 -176°; C5-C6-C7-C8 -101°; O4-C5-O14-C15 80°     0.04
3          C1-C2-O4-C5 -178°; C2-O4-C5-C6 -169°; O4-C5-C6-C7 -177°; C5-C6-C7-C8 95°; O4-C5-O14-C15 -133°  0.66
4          C1-C2-O4-C5 175°; C2-O4-C5-C6 85°; O4-C5-C6-C7 49°; C5-C6-C7-C8 83°; O4-C5-O14-C15 76°         0.97
5          C1-C2-O4-C5 180°; C2-O4-C5-C6 -82°; O4-C5-C6-C7 -56°; C5-C6-C7-C8 -89°; O4-C5-O14-C15 -158°    2.37

C#C[C@@H](O)n1nc(C(F)F)nc1CO

conformer  shape                                                                                                                                relative energy (kcal/mol)
1          C2-C3-O4-H17 60°; C2-C3-N5-N6 126°; N6-C7-C8-F9 122°; N11-C12-C13-O14 120°; C12-C13-O14-H21 -70°; hydrogen bond O4-H···O14 1.96 Å    0.00
2          C2-C3-O4-H17 59°; C2-C3-N5-N6 126°; N6-C7-C8-F9 -74°; N11-C12-C13-O14 119°; C12-C13-O14-H21 -69°; hydrogen bond O4-H···O14 1.97 Å    0.88
3          C2-C3-O4-H17 47°; C2-C3-N5-N6 92°; N6-C7-C8-F9 -65°; N11-C12-C13-O14 -145°; C12-C13-O14-H21 59°; hydrogen bond O4-H···O14 1.92 Å     1.35
4          C2-C3-O4-H17 61°; C2-C3-N5-N6 130°; N6-C7-C8-F9 -58°; N11-C12-C13-O14 130°; C12-C13-O14-H21 168°; hydrogen bond O4-H···O14 1.94 Å    1.46
5          C2-C3-O4-H17 -171°; C2-C3-N5-N6 138°; N6-C7-C8-F9 121°; N11-C12-C13-O14 19°; C12-C13-O14-H21 -23°; hydrogen bond O14-H···N11 2.18 Å  2.83

COc1ccc(COCOCc2cccs2)cc1

conformer  shape                                                                                      relative energy (kcal/mol)
1          C1-O2-C3-C4 180°; C5-C6-C7-O8 -67°; C6-C7-O8-C9 -88°; C7-O8-C9-O10 63°; O8-C9-O10-C11 67°  0.00
2          C1-O2-C3-C4 180°; C5-C6-C7-O8 71°; C6-C7-O8-C9 64°; C7-O8-C9-O10 63°; O8-C9-O10-C11 61°    0.77
3          C1-O2-C3-C4 -1°; C5-C6-C7-O8 69°; C6-C7-O8-C9 93°; C7-O8-C9-O10 -61°; O8-C9-O10-C11 -66°   1.50
4          C1-O2-C3-C4 180°; C5-C6-C7-O8 67°; C6-C7-O8-C9 61°; C7-O8-C9-O10 61°; O8-C9-O10-C11 65°    1.57
5          C1-O2-C3-C4 0°; C5-C6-C7-O8 34°; C6-C7-O8-C9 -179°; C7-O8-C9-O10 -66°; O8-C9-O10-C11 -61°  1.66

CO/C(CCC#N)=N/Cc1ccc(F)cc1

conformer  shape                                                                                         relative energy (kcal/mol)
1          C1-O2-C3-C4 -178°; O2-C3-C4-C5 76°; C3-C4-C5-C6 177°; C3-N8-C9-C10 72°; N8-C9-C10-C11 50°     0.00
2          C1-O2-C3-C4 -179°; O2-C3-C4-C5 36°; C3-C4-C5-C6 60°; C3-N8-C9-C10 86°; N8-C9-C10-C11 -8°      0.74
3          C1-O2-C3-C4 177°; O2-C3-C4-C5 -70°; C3-C4-C5-C6 -66°; C3-N8-C9-C10 -146°; N8-C9-C10-C11 -87°  0.82
4          C1-O2-C3-C4 -179°; O2-C3-C4-C5 37°; C3-C4-C5-C6 61°; C3-N8-C9-C10 -71°; N8-C9-C10-C11 142°    1.30
5          C1-O2-C3-C4 180°; O2-C3-C4-C5 14°; C3-C4-C5-C6 179°; C3-N8-C9-C10 85°; N8-C9-C10-C11 41°      1.40